Tautomers, calculated (gas phase, 298.15 K, from a machine-learned potential, ±3 kJ/mol):

tautomer A	tautomer B	ΔH (A to B) (kJ/mol)	ΔG (A to B) (kJ/mol)
N#CCC=NOC(=O)C=C1C=CNC=C1	N#CCC=NOC(=O)Cc1ccncc1	-41.1	-39.9
N#CCC=NOC(O)=Cc1ccncc1	N#CCC=NOC(=O)Cc1ccncc1	-66.8	-65.7
N#CCCC(=O)ONC=N	N#CCCC(=O)ON=CN	-43.1	-41.2
N#CCC=C(O)ONC=N	N#CCCC(=O)ON=CN	-123.3	-126.9
N#CCC=C(O)ON=CN	N#CCCC(=O)ON=CN	-76.1	-76.6
N#Cc1ccc(C=NOC(O)=CBr)cc1	N#Cc1ccc(C=NOC(=O)CBr)cc1	-81.7	-83.1
N#Cc1ccc(C=NOC(O)=CS)cc1	N#Cc1ccc(C=NOC(=O)CS)cc1	-70.9	-73.3
N#Cc1ccc(C=NOC(O)C=S)cc1	N#Cc1ccc(C=NOC(=O)CS)cc1	-89.8	-92.3